Computed deprotonation enthalpy by substituent (gas phase, 298.15 K, machine-learned potential, ±0.5 kcal/mol):

{"substituent": "hydroxy", "molecule": "CC#CCC(O)CO", "product": "CC#CCC(O)C[O-]", "deprotonation_enthalpy_kcal_per_mol": 362.8}
{"substituent": "4-fluorophenyl", "molecule": "CC#CCC(CO)c1ccc(F)cc1", "product": "CC#CCC(C[O-])c1ccc(F)cc1", "deprotonation_enthalpy_kcal_per_mol": 363.9}
{"substituent": "chloro", "molecule": "CC#CCC(Cl)CO", "product": "CC#CCC(Cl)C[O-]", "deprotonation_enthalpy_kcal_per_mol": 364.1}
{"substituent": "2-thienyl", "molecule": "CC#CCC(CO)c1cccs1", "product": "CC#CCC(C[O-])c1cccs1", "deprotonation_enthalpy_kcal_per_mol": 364.3}
{"substituent": "H", "molecule": "CC#CCCCO", "product": "CC#CCCC[O-]", "deprotonation_enthalpy_kcal_per_mol": 373.7}